Bond dissociation enthalpies of CC(=O)Oc1ccc2nc(C(=O)O)[nH]c2c1, calculated (gas phase, 298.15 K, machine-learned potential, ±3 kJ/mol)

bond	radicals formed	bond dissociation enthalpy (kJ/mol)
C-O	acetyl radical, C[C]=O + [O]c1ccc2nc(C(=O)O)[nH]c2c1	312.0
C-C	methyl radical, [CH3] + O=[C]Oc1ccc2nc(C(=O)O)[nH]c2c1	392.4
C-H	[CH2]C(=O)Oc1ccc2nc(C(=O)O)[nH]c2c1 + hydrogen atom, [H]	412.0
C-O	CC([O])=O + O=C(O)c1nc2cc[c]cc2[nH]1	418.1
N-H	CC(=O)Oc1ccc2c(c1)[N]C(C(=O)O)=N2 + hydrogen atom, [H]	438.9
C-C	CC(=O)Oc1ccc2n[c][nH]c2c1 + O=[C]O	465.7
C-O	CC(=O)Oc1ccc2nc([C]=O)[nH]c2c1 + hydroxyl radical, [OH]	472.3
C-H	CC(=O)Oc1[c]c2[nH]c(C(=O)O)nc2cc1 + hydrogen atom, [H]	477.4
O-H	CC(=O)Oc1ccc2nc(C([O])=O)[nH]c2c1 + hydrogen atom, [H]	477.8
C-H	CC(=O)Oc1c[c]c2nc(C(=O)O)[nH]c2c1 + hydrogen atom, [H]	482.0
C-H	CC(=O)Oc1[c]cc2nc(C(=O)O)[nH]c2c1 + hydrogen atom, [H]	482.2